Calculated positions (nm) and forces (kJ/mol/nm, ±9), a distorted molecule. Atoms in the order of the SMILES, hydrogens last

# CS/C=C/C=C/[N+](=O)[O-]

Energy above the relaxed shape: 27.7 kJ/mol

C1: at (0.1657, -0.1523, 0.2929); force (412, -2069, 2747)
S2: at (0.0219, -0.0559, 0.2728); force (-461, 300, -662)
C3: at (0.0317, -0.0366, 0.1003); force (-990, 625, -542)
C4: at (-0.0602, 0.0337, 0.0297); force (34, 441, -559)
C5: at (-0.0474, 0.0514, -0.1166); force (-340, -743, 2262)
C6: at (-0.1356, 0.1157, -0.1900); force (-1236, 1199, -719)
N7: at (-0.1187, 0.1277, -0.3336); force (1403, -669, -390)
O8: at (-0.0194, 0.0725, -0.3839); force (-665, 287, 270)
O9: at (-0.1997, 0.1925, -0.3972); force (-378, 135, 200)
H10: at (0.1639, -0.2513, 0.2460); force (-227, 364, -211)
H11: at (0.1726, -0.1773, 0.4056); force (-110, 511, -1590)
H12: at (0.2552, -0.1018, 0.2685); force (808, 614, -382)
H13: at (0.1112, -0.0827, 0.0434); force (276, -175, 308)
H14: at (-0.1439, 0.0835, 0.0801); force (313, -225, -178)
H15: at (0.0313, -0.0003, -0.1635); force (900, -340, -597)
H16: at (-0.2230, 0.1713, -0.1567); force (261, -255, 43)

Bond to hydrogen, length, relaxed length, force on H away from its neighbour:
C1–H10 0.1096 0.1087 -235
C1–H11 0.1156 0.1087 -1667
C1–H12 0.1056 0.1086 1066
C3–H13 0.1081 0.1084 116
C4–H14 0.1097 0.1083 -423
C5–H15 0.1052 0.1083 1107
C6–H16 0.1088 0.1078 -327